Computed positions (Å), relaxed molecules. Atoms in the order of the SMILES, hydrogens last

Cc1ccc(/C=C(/O)CCF)cc1:

C1: at (-2.40, 0.43, 3.47)
C2: at (-1.45, 0.58, 2.32)
C3: at (-1.27, 1.80, 1.68)
C4: at (-0.41, 1.93, 0.59)
C5: at (0.30, 0.83, 0.10)
C6: at (1.20, 1.00, -1.04)
C7: at (1.33, 0.18, -2.10)
O8: at (2.22, 0.43, -3.11)
C9: at (0.54, -1.05, -2.39)
C10: at (1.38, -2.30, -2.42)
F11: at (1.87, -2.58, -1.14)
C12: at (0.15, -0.40, 0.77)
C13: at (-0.72, -0.51, 1.85)
H14: at (-2.63, 1.39, 3.91)
H15: at (-3.34, -0.02, 3.14)
H16: at (-1.98, -0.22, 4.24)
H17: at (-1.81, 2.67, 2.03)
H18: at (-0.29, 2.89, 0.11)
H19: at (1.79, 1.91, -1.05)
H20: at (2.75, 1.19, -2.88)
H21: at (-0.28, -1.16, -1.68)
H22: at (0.11, -0.93, -3.39)
H23: at (2.24, -2.19, -3.08)
H24: at (0.79, -3.16, -2.73)
H25: at (0.73, -1.25, 0.45)
H26: at (-0.81, -1.47, 2.35)

Angles: C1–C2–C3 122°, C1–C2–C13 121°, C3–C2–C13 118°, C2–C3–C4 121°, C3–C4–C5 121°, C4–C5–C6 120°, C4–C5–C12 118°, C6–C5–C12 123°, C5–C6–C7 127°, C6–C7–O8 122°, C6–C7–C9 127°, O8–C7–C9 111°, C7–C9–C10 113°, C9–C10–F11 110°, C5–C12–C13 120°, C2–C13–C12 122°

N#CCc1cc(C(=O)O)[nH]n1:

N1: at (2.52, -2.22, 1.91)
C2: at (2.09, -2.11, 0.85)
C3: at (1.52, -1.95, -0.49)
C4: at (0.51, -0.84, -0.52)
C5: at (0.17, 0.09, 0.48)
C6: at (-0.80, 0.87, -0.11)
C7: at (-1.59, 2.02, 0.35)
O8: at (-2.41, 2.57, -0.34)
O9: at (-1.30, 2.38, 1.60)
N10: at (-0.98, 0.40, -1.36)
N11: at (-0.20, -0.65, -1.64)
H12: at (2.33, -1.74, -1.18)
H13: at (1.06, -2.89, -0.79)
H14: at (0.58, 0.18, 1.47)
H15: at (-1.86, 3.13, 1.81)
H16: at (-1.63, 0.75, -2.04)

Angles: N1–C2–C3 179°, C2–C3–C4 111°, C3–C4–C5 130°, C3–C4–N11 119°, C5–C4–N11 112°, C4–C5–C6 104°, C5–C6–C7 133°, C5–C6–N10 107°, C7–C6–N10 119°, C6–C7–O8 123°, C6–C7–O9 113°, O8–C7–O9 124°, C6–N10–N11 113°, C4–N11–N10 104°

C=Cc1cccc(CC#N)c1:

C1: at (-0.31, 1.80, -2.76)
C2: at (0.76, 1.40, -2.06)
C3: at (0.75, 0.60, -0.83)
C4: at (1.95, 0.07, -0.35)
C5: at (1.97, -0.70, 0.80)
C6: at (0.80, -0.94, 1.51)
C7: at (-0.40, -0.41, 1.05)
C8: at (-1.68, -0.66, 1.82)
C9: at (-2.26, -1.97, 1.50)
N10: at (-2.72, -3.00, 1.25)
C11: at (-0.42, 0.36, -0.10)
H12: at (-0.19, 2.38, -3.66)
H13: at (-1.32, 1.54, -2.46)
H14: at (1.75, 1.67, -2.43)
H15: at (2.86, 0.26, -0.90)
H16: at (2.91, -1.11, 1.16)
H17: at (0.82, -1.54, 2.41)
H18: at (-1.49, -0.63, 2.89)
H19: at (-2.42, 0.11, 1.59)
H20: at (-1.36, 0.78, -0.44)

Angles: C1–C2–C3 127°, C2–C3–C4 119°, C2–C3–C11 122°, C4–C3–C11 118°, C3–C4–C5 121°, C4–C5–C6 121°, C5–C6–C7 119°, C6–C7–C8 120°, C6–C7–C11 120°, C8–C7–C11 120°, C7–C8–C9 112°, C8–C9–N10 180°, C3–C11–C7 121°

N#C/C=C(\O)CCN:

N1: at (-2.89, -2.37, -2.21)
C2: at (-2.15, -2.07, -1.37)
C3: at (-1.25, -1.74, -0.31)
C4: at (-0.39, -0.71, -0.40)
O5: at (-0.35, 0.05, -1.50)
C6: at (0.58, -0.37, 0.70)
C7: at (0.60, 1.12, 1.03)
N8: at (1.13, 1.86, -0.12)
H9: at (-1.27, -2.35, 0.58)
H10: at (0.23, 0.83, -1.31)
H11: at (0.32, -0.95, 1.59)
H12: at (1.58, -0.67, 0.39)
H13: at (1.18, 1.28, 1.94)
H14: at (-0.42, 1.47, 1.21)
H15: at (0.95, 2.85, -0.03)
H16: at (2.14, 1.75, -0.18)

Angles: N1–C2–C3 178°, C2–C3–C4 122°, C3–C4–O5 121°, C3–C4–C6 122°, O5–C4–C6 117°, C4–C6–C7 113°, C6–C7–N8 109°